**Tautomers, computed (isolated molecules, 298.15 K, machine-learned potential, ±1.5 kJ/mol)**

tautomer A,tautomer B,ΔH (A to B) (kJ/mol),ΔG (A to B) (kJ/mol)
CN1CC(CO)CC1=O,CN1CC(CO)C=C1O,112.6,114.8
C#CC(=O)CC=O,C#CC(=O)C=CO,-22.3,-15.4
C#CC(=O)CC=O,C#CC(O)=CC=O,6.4,10.3
O=[N+]([O-])CNCS,[O-][N+](O)=CNCS,45.3,42.8
O=CCCC(F)Cl,OC=CCC(F)Cl,37.7,36.5
O=C(O)C1CCC1=O,OC1=CCC1=C(O)O,159.9,159.6
O=C(O)C1CCC1=O,O=C(O)C1=C(O)CC1,23.4,26.2
O=C(O)C1CCC1=O,O=C1CCC1=C(O)O,53.1,56.5
O=C(O)C1CCC1=O,O=C(O)C1CC=C1O,57.2,59.2
O=CNC(=O)O,O=CN=C(O)O,53.1,54.2
O=CNC(=O)O,O=C(O)N=CO,43.1,43.6
CC(=O)N1CCNCC1,C=C(O)N1CCNCC1,98.5,100.3
CCC(CCF)N=O,CCC(CCF)=NO,-72.1,-69.8
N#CCC(=S)OCO,N#CC=C(S)OCO,33.7,32.6
CN(C)CC(=O)CC=O,CN(C)CC(O)=CC=O,-12.3,-8.3
CN(C)CC(=O)CC=O,CN(C)CC(=O)C=CO,-14.9,-11.5
CN(C)CC(=O)CC=O,CN(C)C=C(O)CC=O,26.0,23.3
CN(C)CC(=O)CC=O,CN(C)C=C(O)C=CO,45.0,45.5
NNc1nncnc1S,N=NC1NNC=NC1=S,106.4,109.0
NNc1nncnc1S,NN=c1[nH]nc[nH]c1=S,-1.2,1.5
NNc1nncnc1S,N=NC1=C(S)NC=NN1,76.2,78.3
NNc1nncnc1S,NN=c1[nH][nH]cnc1=S,73.5,75.9